Proton affinities (calculated, isolated molecules, 298.15 K, ±0.02 eV)

**O=C(O)CN1C=CCC1**

ion formed	atom	proton affinity (eV)
O=C(O)C[NH+]1C=CCC1	N	9.652

**O=C(O)N1C=CCC1**

ion formed	atom	proton affinity (eV)
OC(=[OH+])N1C=CCC1	O	8.931